# Bond dissociation enthalpy by substituent (computed, isolated molecules, 298.15 K, machine-learned potential, ±2 kJ/mol)

{"substituent": "cyclopropyl", "molecule": "CN(Cc1ccccc1)C(=O)CC1CC1", "product": "[CH3] + O=C(CC1CC1)[N]Cc1ccccc1", "bond_dissociation_enthalpy_kj_per_mol": 368.5}
{"substituent": "methylthio", "molecule": "CSCC(=O)N(C)Cc1ccccc1", "product": "CSCC(=O)[N]Cc1ccccc1 + [CH3]", "bond_dissociation_enthalpy_kj_per_mol": 370.4}
{"substituent": "mercapto", "molecule": "CN(Cc1ccccc1)C(=O)CS", "product": "[CH3] + O=C(CS)[N]Cc1ccccc1", "bond_dissociation_enthalpy_kj_per_mol": 372.5}
{"substituent": "dimethylamino", "molecule": "CN(C)CC(=O)N(C)Cc1ccccc1", "product": "CN(C)CC(=O)[N]Cc1ccccc1 + [CH3]", "bond_dissociation_enthalpy_kj_per_mol": 375.1}
{"substituent": "H", "molecule": "CC(=O)N(C)Cc1ccccc1", "product": "CC(=O)[N]Cc1ccccc1 + [CH3]", "bond_dissociation_enthalpy_kj_per_mol": 375.9}
{"substituent": "vinyl", "molecule": "C=CCC(=O)N(C)Cc1ccccc1", "product": "C=CCC(=O)[N]Cc1ccccc1 + [CH3]", "bond_dissociation_enthalpy_kj_per_mol": 376.8}
{"substituent": "chloro", "molecule": "CN(Cc1ccccc1)C(=O)CCl", "product": "[CH3] + O=C(CCl)[N]Cc1ccccc1", "bond_dissociation_enthalpy_kj_per_mol": 377.2}
{"substituent": "carbamoyl", "molecule": "CN(Cc1ccccc1)C(=O)CC(N)=O", "product": "[CH3] + NC(=O)CC(=O)[N]Cc1ccccc1", "bond_dissociation_enthalpy_kj_per_mol": 379.7}
{"substituent": "acetyl", "molecule": "CC(=O)CC(=O)N(C)Cc1ccccc1", "product": "CC(=O)CC(=O)[N]Cc1ccccc1 + [CH3]", "bond_dissociation_enthalpy_kj_per_mol": 380.8}
{"substituent": "methylsulfonyl", "molecule": "CN(Cc1ccccc1)C(=O)CS(C)(=O)=O", "product": "[CH3] + CS(=O)(=O)CC(=O)[N]Cc1ccccc1", "bond_dissociation_enthalpy_kj_per_mol": 382.4}
{"substituent": "hydroxy", "molecule": "CN(Cc1ccccc1)C(=O)CO", "product": "[CH3] + O=C(CO)[N]Cc1ccccc1", "bond_dissociation_enthalpy_kj_per_mol": 383.3}
{"substituent": "carboxy", "molecule": "CN(Cc1ccccc1)C(=O)CC(=O)O", "product": "[CH3] + O=C(O)CC(=O)[N]Cc1ccccc1", "bond_dissociation_enthalpy_kj_per_mol": 390.0}

{"substituent": "H", "molecule": "CS(=O)(=O)NCS", "product": "CS([NH])(=O)=O + [CH2]S", "bond_dissociation_enthalpy_kj_per_mol": 344.4}
{"substituent": "cyclopropyl", "molecule": "O=S(=O)(CC1CC1)NCS", "product": "[NH]S(=O)(=O)CC1CC1 + [CH2]S", "bond_dissociation_enthalpy_kj_per_mol": 344.5}
{"substituent": "amino", "molecule": "NCS(=O)(=O)NCS", "product": "[NH]S(=O)(=O)CN + [CH2]S", "bond_dissociation_enthalpy_kj_per_mol": 344.9}
{"substituent": "hydroxymethyl", "molecule": "O=S(=O)(CCO)NCS", "product": "[NH]S(=O)(=O)CCO + [CH2]S", "bond_dissociation_enthalpy_kj_per_mol": 345.5}
{"substituent": "benzyl", "molecule": "O=S(=O)(CCc1ccccc1)NCS", "product": "[NH]S(=O)(=O)CCc1ccccc1 + [CH2]S", "bond_dissociation_enthalpy_kj_per_mol": 347.7}
{"substituent": "hydroxy", "molecule": "O=S(=O)(CO)NCS", "product": "[NH]S(=O)(=O)CO + [CH2]S", "bond_dissociation_enthalpy_kj_per_mol": 350.1}
{"substituent": "trifluoromethyl", "molecule": "O=S(=O)(CC(F)(F)F)NCS", "product": "[NH]S(=O)(=O)CC(F)(F)F + [CH2]S", "bond_dissociation_enthalpy_kj_per_mol": 352.4}
{"substituent": "bromo", "molecule": "O=S(=O)(CBr)NCS", "product": "[NH]S(=O)(=O)CBr + [CH2]S", "bond_dissociation_enthalpy_kj_per_mol": 353.5}
{"substituent": "carboxy", "molecule": "O=C(O)CS(=O)(=O)NCS", "product": "[NH]S(=O)(=O)CC(=O)O + [CH2]S", "bond_dissociation_enthalpy_kj_per_mol": 353.8}
{"substituent": "acetoxy", "molecule": "CC(=O)OCS(=O)(=O)NCS", "product": "CC(=O)OCS([NH])(=O)=O + [CH2]S", "bond_dissociation_enthalpy_kj_per_mol": 355.4}
{"substituent": "methylthio", "molecule": "CSCS(=O)(=O)NCS", "product": "CSCS([NH])(=O)=O + [CH2]S", "bond_dissociation_enthalpy_kj_per_mol": 358.2}
{"substituent": "methoxycarbonyl", "molecule": "COC(=O)CS(=O)(=O)NCS", "product": "COC(=O)CS([NH])(=O)=O + [CH2]S", "bond_dissociation_enthalpy_kj_per_mol": 358.7}

{"substituent": "acetoxy", "molecule": "CC(=O)OCC(C)N(C)C", "product": "[CH2]C(COC(C)=O)N(C)C + [H]", "bond_dissociation_enthalpy_kj_per_mol": 424.2}
{"substituent": "trifluoromethyl", "molecule": "CC(CC(F)(F)F)N(C)C", "product": "[CH2]C(CC(F)(F)F)N(C)C + [H]", "bond_dissociation_enthalpy_kj_per_mol": 424.4}
{"substituent": "dimethylamino", "molecule": "CC(CN(C)C)N(C)C", "product": "[CH2]C(CN(C)C)N(C)C + [H]", "bond_dissociation_enthalpy_kj_per_mol": 424.5}
{"substituent": "methoxy", "molecule": "COCC(C)N(C)C", "product": "[CH2]C(COC)N(C)C + [H]", "bond_dissociation_enthalpy_kj_per_mol": 424.9}
{"substituent": "aminomethyl", "molecule": "CC(CCN)N(C)C", "product": "[CH2]C(CCN)N(C)C + [H]", "bond_dissociation_enthalpy_kj_per_mol": 425.6}
{"substituent": "ethynyl", "molecule": "C#CCC(C)N(C)C", "product": "C#CCC([CH2])N(C)C + [H]", "bond_dissociation_enthalpy_kj_per_mol": 426.2}
{"substituent": "chloro", "molecule": "CC(CCl)N(C)C", "product": "[CH2]C(CCl)N(C)C + [H]", "bond_dissociation_enthalpy_kj_per_mol": 426.5}
{"substituent": "bromo", "molecule": "CC(CBr)N(C)C", "product": "[CH2]C(CBr)N(C)C + [H]", "bond_dissociation_enthalpy_kj_per_mol": 426.7}
{"substituent": "acetyl", "molecule": "CC(=O)CC(C)N(C)C", "product": "[CH2]C(CC(C)=O)N(C)C + [H]", "bond_dissociation_enthalpy_kj_per_mol": 426.8}
{"substituent": "formyl", "molecule": "CC(CC=O)N(C)C", "product": "[CH2]C(CC=O)N(C)C + [H]", "bond_dissociation_enthalpy_kj_per_mol": 426.9}
{"substituent": "hydroxy", "molecule": "CC(CO)N(C)C", "product": "[CH2]C(CO)N(C)C + [H]", "bond_dissociation_enthalpy_kj_per_mol": 427.2}
{"substituent": "carboxy", "molecule": "CC(CC(=O)O)N(C)C", "product": "[CH2]C(CC(=O)O)N(C)C + [H]", "bond_dissociation_enthalpy_kj_per_mol": 427.9}